## Bond dissociation enthalpies of NCc1cccnc1C=O (computed, gas phase, 298.15 K, from a machine-learned potential, ±2 kJ/mol)

bond	radicals formed	bond dissociation enthalpy (kJ/mol)
C-N	amino radical, [NH2] + [CH2]c1cccnc1C=O	309
C-H	N[CH]c1cccnc1C=O + hydrogen atom, [H]	316
C-C	NCc1[c]nccc1 + formyl radical, [CH]=O	390
C-H	NCc1cccnc1[C]=O + hydrogen atom, [H]	390
C-C	[CH2]N + O=Cc1[c]cccn1	408
N-H	[NH]Cc1cccnc1C=O + hydrogen atom, [H]	423
C-H	NCc1cc[c]nc1C=O + hydrogen atom, [H]	452
C-H	NCc1[c]ccnc1C=O + hydrogen atom, [H]	470
C-H	NCc1c[c]cnc1C=O + hydrogen atom, [H]	474